Distorted molecules: calculated positions (bohr), relaxed positions (bohr), forces (hartree/bohr, ±0.00018) and work on the way back, half of force times distance (hartree); atoms in the order of the SMILES, hydrogens last

**C/N=C(\CCC(C)=O)OC**

23
positions, relaxed positions, forces, work
C -1.101 4.187 3.195 -1.150 4.140 3.053 0.0174 0.0175 -0.0906 0.0056
N -1.926 3.127 0.636 -2.032 3.237 0.611 0.0036 0.2658 0.0669 0.0136
C -1.989 1.048 0.165 -2.005 0.889 0.176 0.0168 -0.2836 0.0472 0.0227
C -1.213 -1.268 2.189 -1.263 -1.264 1.876 -0.0589 -0.1113 -0.3485 0.0558
C 0.784 -3.032 0.640 0.693 -2.996 0.671 -0.0659 0.1218 -0.0135 0.0050
C 3.249 -1.716 0.370 3.236 -1.731 0.333 -0.0300 -0.0522 -0.0372 0.0013
C 4.903 -3.074 -1.434 5.085 -3.050 -1.381 0.0364 -0.0124 0.0314 0.0040
O 3.796 0.077 1.571 3.752 0.234 1.390 0.0183 0.0440 0.0253 0.0008
O -2.815 -0.027 -1.950 -2.768 -0.017 -2.101 0.0159 0.0480 -0.0365 0.0034
C -3.329 2.116 -3.634 -3.562 1.844 -3.874 -0.0955 -0.1477 -0.0726 0.0399
H -2.235 3.516 4.594 -2.363 3.491 4.590 -0.0298 -0.0186 0.0411 0.0021
H 0.814 3.595 3.271 0.782 3.531 3.429 0.0177 -0.0034 0.0155 0.0011
H -1.160 6.263 3.029 -1.197 6.192 3.041 -0.0027 -0.0120 0.0041 0.0005
H -0.844 -0.575 3.591 -0.541 -0.520 3.646 0.0880 0.1291 0.2793 0.0246
H -2.834 -2.400 2.280 -2.964 -2.356 2.284 -0.0268 -0.0144 0.0072 0.0014
H 0.948 -4.579 1.583 1.006 -4.659 1.859 0.0203 -0.1020 0.0630 0.0134
H -0.261 -3.564 -1.065 0.037 -3.696 -1.151 0.0134 0.0065 -0.0044 0.0018
H 6.694 -2.247 -1.280 6.935 -2.182 -1.226 0.0319 0.0171 0.0031 0.0045
H 5.287 -5.001 -0.703 5.192 -5.057 -0.925 -0.0140 0.0051 -0.0126 0.0019
H 4.542 -2.943 -3.372 4.412 -2.902 -3.324 -0.0224 -0.0065 -0.0264 0.0007
H -2.272 3.370 -4.516 -2.043 3.175 -4.255 0.0799 0.0531 -0.0125 0.0023
H -3.970 0.783 -5.629 -4.067 0.806 -5.570 0.0157 0.0371 0.0521 0.0012
H -5.075 2.889 -3.207 -5.178 2.891 -3.153 -0.0293 0.0190 0.0185 0.0020

Sum of the work: 0.2093 hartree. Energy above the relaxed shape: 0.2041 hartree

**C/N=C(/S)CCC#N**

16
positions, relaxed positions, forces, work
C -3.373 1.714 1.949 -3.296 1.578 1.829 -0.0643 -0.0561 -0.0141 0.0022
N -2.586 -0.914 2.075 -2.713 -1.099 1.767 -0.0508 -0.0203 0.0156 0.0027
C -0.650 -1.708 1.038 -0.520 -1.852 1.170 -0.0723 -0.0974 0.0554 0.0060
S 0.169 -5.167 0.871 0.116 -5.132 1.018 -0.0405 0.0165 0.0137 0.0024
C 1.281 -0.339 0.301 1.749 -0.283 0.419 0.2597 0.1096 0.0389 0.0661
C 1.439 0.368 -2.353 1.576 0.422 -2.389 0.2201 -0.0329 0.0561 0.0132
C 3.360 2.216 -3.271 3.742 1.945 -3.176 0.1551 0.0770 -0.0430 0.0171
N 5.254 3.520 -4.035 5.473 3.154 -3.737 -0.1474 -0.0959 0.0578 0.0100
H -4.745 1.592 0.234 -4.727 1.966 0.400 0.0154 0.0126 0.0327 0.0052
H -4.458 2.128 3.722 -4.131 2.018 3.657 0.0175 0.0070 -0.0213 0.0032
H -1.836 2.710 1.362 -1.695 2.841 1.516 0.0368 0.0505 -0.0023 0.0057
H -2.206 -5.898 1.793 -2.268 -5.816 1.509 0.0245 0.0055 -0.0112 0.0011
H 3.451 -1.362 1.097 3.474 -1.356 0.749 -0.0634 0.0179 -0.0316 0.0048
H 2.091 1.715 1.567 1.858 1.418 1.568 -0.0459 -0.0542 -0.0313 0.0134
H 0.075 1.229 -2.618 -0.148 1.486 -2.759 -0.2485 0.1499 -0.0484 0.0504
H 1.321 -1.007 -3.559 1.510 -1.285 -3.541 0.0038 -0.0896 -0.0671 0.0122

Sum of the work: 0.2157 hartree. Energy above the relaxed shape: 0.2108 hartree

**CC(=O)O/C=C/[C@@H](C=O)CF**

20
positions, relaxed positions, forces, work
C 2.465 -0.386 -7.277 2.465 -0.386 -7.277 -0.0013 0.0005 0.0001 0.0000
C 1.863 -1.635 -4.814 1.863 -1.635 -4.814 0.0001 -0.0010 -0.0002 0.0000
O 2.049 -3.844 -4.346 2.049 -3.844 -4.346 -0.0001 0.0009 -0.0002 0.0000
O 1.035 0.118 -3.111 1.035 0.118 -3.111 0.0000 0.0002 -0.0001 0.0000
C 0.317 -0.767 -0.774 0.317 -0.767 -0.774 0.0000 -0.0009 0.0004 0.0000
C -0.350 0.855 1.020 -0.350 0.855 1.020 0.0000 0.0027 0.0002 0.0000
C -1.145 0.010 3.607 -1.145 0.010 3.607 0.0044 0.0660 -0.0011 0.0000
C 0.896 0.727 5.482 0.896 0.727 5.482 -0.0003 0.0016 -0.0001 0.0000
O 0.571 2.144 7.237 0.571 2.144 7.237 0.0003 0.0003 0.0006 0.0000
C -3.664 1.117 4.398 -3.664 1.117 4.398 -0.0001 0.0016 0.0006 0.0000
F -5.529 0.251 2.778 -5.529 0.251 2.778 0.0003 -0.0002 0.0000 0.0000
H 3.284 -1.759 -8.554 3.284 -1.759 -8.554 0.0002 -0.0004 -0.0002 0.0000
H 0.734 0.381 -8.086 0.734 0.381 -8.086 0.0007 -0.0003 0.0004 0.0000
H 3.757 1.180 -6.969 3.757 1.180 -6.969 0.0003 0.0002 0.0000 0.0000
H 0.327 -2.798 -0.571 0.327 -2.798 -0.571 0.0000 0.0001 -0.0001 0.0000
H -0.310 2.867 0.638 -0.310 2.867 0.638 0.0002 -0.0005 -0.0002 0.0000
H -1.260 -1.889 3.618 -1.271 -2.055 3.617 -0.0047 -0.0707 0.0002 0.0059
H 2.764 -0.122 5.109 2.764 -0.122 5.109 0.0001 -0.0002 0.0001 0.0000
H -3.631 3.172 4.302 -3.631 3.172 4.302 -0.0004 0.0000 0.0000 0.0000
H -4.157 0.545 6.310 -4.157 0.545 6.310 0.0001 0.0000 -0.0002 0.0000

Sum of the work: 0.0059 hartree. Energy above the relaxed shape: 0.0054 hartree

**CS[C@@H](O)[C@H](O)CO**

18
positions, relaxed positions, forces, work
C -1.063 5.347 -0.232 -0.964 5.337 -0.166 0.0318 -0.0546 0.0689 0.0041
S -1.146 2.448 -2.128 -0.991 2.491 -2.036 0.0110 0.0036 0.0243 0.0020
C -0.785 0.276 0.547 -0.801 0.212 0.478 -0.0215 -0.0238 -0.0475 0.0026
O -3.115 0.078 1.841 -3.087 0.067 1.888 -0.0174 0.0037 -0.0006 -0.0003
C -0.146 -2.362 -0.599 -0.142 -2.379 -0.619 -0.0209 -0.0155 -0.0161 0.0003
O -0.559 -4.190 1.325 -0.512 -4.240 1.270 0.0431 -0.0165 -0.0290 0.0022
C 2.558 -2.740 -1.457 2.606 -2.584 -1.412 0.0245 0.0305 0.0184 0.0034
O 4.258 -2.149 0.698 4.238 -2.205 0.667 -0.0285 -0.0363 -0.0039 0.0014
H -1.221 6.744 -1.524 -1.203 6.908 -1.467 -0.0086 0.0511 -0.0335 0.0032
H -2.571 5.272 1.258 -2.514 5.326 1.180 0.0114 0.0050 -0.0200 0.0012
H 0.869 5.494 0.865 0.831 5.531 0.813 -0.0369 -0.0027 -0.0261 0.0013
H 0.662 0.753 1.857 0.657 0.775 1.815 0.0097 0.0110 0.0097 -0.0001
H -4.534 0.270 0.638 -4.456 0.182 0.695 0.0239 -0.0023 0.0121 0.0014
H -1.446 -2.812 -2.318 -1.361 -2.759 -2.254 0.0164 0.0114 0.0264 0.0018
H -1.931 -3.716 2.277 -1.939 -3.697 2.261 -0.0398 0.0166 0.0246 0.0001
H 3.094 -1.309 -2.849 3.057 -1.150 -2.813 -0.0050 -0.0035 -0.0003 -0.0002
H 2.935 -4.605 -2.282 2.898 -4.448 -2.252 -0.0046 0.0021 0.0086 0.0004
H 3.674 -3.383 1.991 3.689 -3.366 1.953 0.0114 0.0200 -0.0160 0.0006

Sum of the work: 0.0254 hartree. Energy above the relaxed shape: 0.0258 hartree